## Calculated vibrations (isolated molecules, harmonic)

### Brc1csc(C2CC2)n1, C6H6BrNS

Harmonic vibrations (cm^-1): 47, 112, 128, 208, 276, 325, 344, 359, 571, 579, 666, 726, 730, 805, 831, 847, 898, 912, 913, 1061, 1090, 1093, 1107, 1123, 1147, 1213, 1227, 1295, 1417, 1465, 1488, 1508, 1531, 3152, 3154, 3188, 3245, 3257, 3276
Zero-point energy: 2.933 eV
Entropy at 298.15 K (vibrations below 60 cm^-1 counted as 60): 394.0 J/(mol K)
Rotational constants (GHz): 1.809, 0.538, 0.428

### C#Cc1csc(C#N)n1, C6H2N2S

Harmonic vibrations (cm^-1): 111, 115, 178, 180, 389, 431, 467, 490, 502, 551, 585, 641, 681, 686, 735, 782, 889, 971, 1137, 1186, 1313, 1469, 1514, 2183, 2286, 3265, 3462
Zero-point energy: 1.686 eV
Entropy at 298.15 K (vibrations below 60 cm^-1 counted as 60): 368.0 J/(mol K)
Rotational constants (GHz): 3.266, 0.935, 0.727